**Calculated bonds broken and formed (isolated molecules, 298.15 K, bond dissociation enthalpies in kJ/mol, ±2 kJ/mol)**

C=CC(=O)OC[Si](C)(C)C + S (hydrogen sulfide) -> C[Si](C)(C)COC(=O)C=CS + [H][H] (hydrogen); broken C-H in C=CC(=O)OC[Si](C)(C)C 469, S-H in S (hydrogen sulfide) 380; formed C-S in C[Si](C)(C)COC(=O)C=CS 380, H-H in [H][H] (hydrogen) 435; ΔH 849 - 815 = 34 kJ/mol